Computed positions (bohr), molecules relaxed and distorted. Atoms in the order of the SMILES, hydrogens last

# CSC(=O)C(=O)C(C)=O

0.0132 hartree higher:
| atom | x (bohr) | y (bohr) | z (bohr) |
| --- | --- | --- | --- |
| C1 | 1.075 | 5.826 | 2.506 |
| S2 | 1.771 | 2.567 | 3.176 |
| C3 | 0.381 | 1.273 | 0.467 |
| O4 | -0.577 | 2.450 | -1.237 |
| C5 | 0.572 | -1.606 | 0.335 |
| O6 | 2.295 | -2.752 | 1.290 |
| C7 | -1.599 | -2.968 | -1.009 |
| C8 | -0.908 | -5.087 | -2.743 |
| O9 | -3.723 | -2.336 | -0.464 |
| H10 | -0.946 | 6.069 | 2.252 |
| H11 | 1.728 | 6.904 | 4.126 |
| H12 | 2.064 | 6.421 | 0.810 |
| H13 | 0.355 | -6.391 | -1.772 |
| H14 | -2.606 | -6.046 | -3.377 |
| H15 | -0.004 | -4.416 | -4.169 |

Relaxed:
| atom | x (bohr) | y (bohr) | z (bohr) |
| --- | --- | --- | --- |
| C1 | 1.075 | 5.826 | 2.506 |
| S2 | 1.771 | 2.567 | 3.176 |
| C3 | 0.381 | 1.273 | 0.467 |
| O4 | -0.577 | 2.450 | -1.237 |
| C5 | 0.572 | -1.606 | 0.335 |
| O6 | 2.295 | -2.752 | 1.290 |
| C7 | -1.599 | -2.968 | -1.009 |
| C8 | -0.908 | -5.087 | -2.743 |
| O9 | -3.723 | -2.336 | -0.464 |
| H10 | -0.946 | 6.069 | 2.252 |
| H11 | 1.728 | 6.904 | 4.126 |
| H12 | 2.064 | 6.421 | 0.810 |
| H13 | 0.355 | -6.391 | -1.772 |
| H14 | -2.606 | -6.046 | -3.377 |
| H15 | 0.120 | -4.326 | -4.361 |

# C=C[C@H]([SiH3])OC/C=C/C1CCC1

Relaxed:
| atom | x (bohr) | y (bohr) | z (bohr) |
| --- | --- | --- | --- |
| C1 | -4.527 | -4.449 | -1.165 |
| C2 | -3.399 | -6.136 | 0.326 |
| C3 | -1.707 | -5.478 | 2.501 |
| Si4 | -3.401 | -5.917 | 5.623 |
| O5 | -0.895 | -2.922 | 2.488 |
| C6 | 1.117 | -2.477 | 0.755 |
| C7 | 1.773 | 0.257 | 0.850 |
| C8 | 1.727 | 1.770 | -1.166 |
| C9 | 2.388 | 4.496 | -1.146 |
| C10 | 4.327 | 5.500 | -3.100 |
| C11 | 2.734 | 7.933 | -3.309 |
| C12 | 0.476 | 6.415 | -2.262 |
| H13 | -5.763 | -5.043 | -2.674 |
| H14 | -4.224 | -2.446 | -0.893 |
| H15 | -3.732 | -8.139 | 0.040 |
| H16 | -0.060 | -6.745 | 2.479 |
| H17 | -4.482 | -8.490 | 5.724 |
| H18 | -5.444 | -4.034 | 5.805 |
| H19 | -1.595 | -5.595 | 7.721 |
| H20 | 2.735 | -3.645 | 1.314 |
| H21 | 0.556 | -3.022 | -1.157 |
| H22 | 2.304 | 1.006 | 2.684 |
| H23 | 1.162 | 0.986 | -2.980 |
| H24 | 2.939 | 5.084 | 0.753 |
| H25 | 4.224 | 4.399 | -4.838 |
| H26 | 6.290 | 5.649 | -2.511 |
| H27 | 2.538 | 8.805 | -5.159 |
| H28 | 3.364 | 9.353 | -1.958 |
| H29 | -0.603 | 5.545 | -3.786 |
| H30 | -0.820 | 7.337 | -0.959 |

0.0224 hartree higher:
| atom | x (bohr) | y (bohr) | z (bohr) |
| --- | --- | --- | --- |
| C1 | -4.564 | -4.452 | -1.184 |
| C2 | -3.393 | -6.117 | 0.269 |
| C3 | -1.652 | -5.518 | 2.499 |
| Si4 | -3.267 | -5.880 | 5.605 |
| O5 | -0.851 | -2.985 | 2.556 |
| C6 | 1.098 | -2.495 | 0.782 |
| C7 | 1.725 | 0.245 | 0.870 |
| C8 | 1.772 | 1.730 | -1.184 |
| C9 | 2.413 | 4.507 | -1.107 |
| C10 | 4.311 | 5.503 | -3.114 |
| C11 | 2.788 | 7.878 | -3.224 |
| C12 | 0.439 | 6.430 | -2.265 |
| H13 | -5.757 | -5.048 | -2.662 |
| H14 | -4.188 | -2.503 | -0.923 |
| H15 | -3.767 | -8.100 | 0.060 |
| H16 | -0.091 | -6.713 | 2.483 |
| H17 | -4.407 | -8.529 | 5.691 |
| H18 | -5.481 | -4.044 | 5.778 |
| H19 | -1.653 | -5.615 | 7.686 |
| H20 | 2.699 | -3.574 | 1.350 |
| H21 | 0.535 | -3.000 | -1.157 |
| H22 | 2.420 | 1.050 | 2.792 |
| H23 | 1.144 | 1.034 | -3.029 |
| H24 | 2.941 | 5.010 | 0.739 |
| H25 | 4.193 | 4.398 | -4.806 |
| H26 | 6.268 | 5.608 | -2.489 |
| H27 | 2.478 | 8.800 | -5.122 |
| H28 | 3.272 | 9.277 | -1.943 |
| H29 | -0.617 | 5.547 | -3.806 |
| H30 | -0.820 | 7.349 | -0.949 |

# Cc1ccc([C@H]2CC[C@@H](CC#N)C2)cc1

Relaxed:
| atom | x (bohr) | y (bohr) | z (bohr) |
| --- | --- | --- | --- |
| C1 | -6.254 | 7.201 | 0.457 |
| C2 | -4.519 | 5.011 | -0.050 |
| C3 | -4.763 | 3.582 | -2.248 |
| C4 | -3.144 | 1.572 | -2.738 |
| C5 | -1.226 | 0.925 | -1.052 |
| C6 | 0.514 | -1.257 | -1.592 |
| C7 | 3.333 | -0.604 | -1.647 |
| C8 | 4.627 | -3.187 | -1.605 |
| C9 | 2.865 | -4.915 | -0.027 |
| C10 | 4.061 | -5.783 | 2.463 |
| C11 | 4.828 | -3.626 | 4.018 |
| N12 | 5.401 | -1.864 | 5.178 |
| C13 | 0.431 | -3.374 | 0.387 |
| C14 | -0.983 | 2.355 | 1.150 |
| C15 | -2.606 | 4.363 | 1.640 |
| H16 | -8.227 | 6.658 | 0.226 |
| H17 | -5.883 | 8.751 | -0.850 |
| H18 | -6.006 | 7.916 | 2.370 |
| H19 | -6.239 | 4.041 | -3.590 |
| H20 | -3.369 | 0.490 | -4.460 |
| H21 | -0.004 | -2.054 | -3.428 |
| H22 | 3.816 | 0.458 | 0.054 |
| H23 | 3.853 | 0.541 | -3.276 |
| H24 | 4.793 | -3.927 | -3.519 |
| H25 | 6.531 | -3.095 | -0.818 |
| H26 | 2.436 | -6.625 | -1.093 |
| H27 | 5.726 | -6.942 | 2.107 |
| H28 | 2.731 | -6.920 | 3.553 |
| H29 | -1.273 | -4.524 | 0.255 |
| H30 | 0.451 | -2.515 | 2.265 |
| H31 | 0.486 | 1.910 | 2.505 |
| H32 | -2.380 | 5.442 | 3.362 |

0.0053 hartree higher:
| atom | x (bohr) | y (bohr) | z (bohr) |
| --- | --- | --- | --- |
| C1 | -6.254 | 7.201 | 0.457 |
| C2 | -4.519 | 5.011 | -0.050 |
| C3 | -4.763 | 3.582 | -2.248 |
| C4 | -3.144 | 1.572 | -2.738 |
| C5 | -1.226 | 0.925 | -1.052 |
| C6 | 0.514 | -1.257 | -1.592 |
| C7 | 3.333 | -0.604 | -1.647 |
| C8 | 4.627 | -3.187 | -1.605 |
| C9 | 2.865 | -4.915 | -0.027 |
| C10 | 4.061 | -5.783 | 2.463 |
| C11 | 4.828 | -3.626 | 4.018 |
| N12 | 5.401 | -1.864 | 5.178 |
| C13 | 0.431 | -3.374 | 0.387 |
| C14 | -0.983 | 2.355 | 1.150 |
| C15 | -2.606 | 4.363 | 1.640 |
| H16 | -8.227 | 6.658 | 0.226 |
| H17 | -5.883 | 8.751 | -0.850 |
| H18 | -6.006 | 7.916 | 2.370 |
| H19 | -6.239 | 4.041 | -3.590 |
| H20 | -3.369 | 0.490 | -4.460 |
| H21 | -0.004 | -2.054 | -3.428 |
| H22 | 3.816 | 0.458 | 0.054 |
| H23 | 3.853 | 0.541 | -3.276 |
| H24 | 4.793 | -3.927 | -3.519 |
| H25 | 6.531 | -3.095 | -0.818 |
| H26 | 2.436 | -6.625 | -1.093 |
| H27 | 5.726 | -6.942 | 2.107 |
| H28 | 2.731 | -6.920 | 3.553 |
| H29 | -1.137 | -4.432 | 0.265 |
| H30 | 0.451 | -2.515 | 2.265 |
| H31 | 0.486 | 1.910 | 2.505 |
| H32 | -2.380 | 5.442 | 3.362 |

# C=C(COC)CO/C=C\P(C)C

0.0680 hartree higher:
| atom | x (bohr) | y (bohr) | z (bohr) |
| --- | --- | --- | --- |
| C1 | 6.815 | -1.016 | -0.816 |
| C2 | 4.384 | -1.600 | -0.570 |
| C3 | 3.112 | -1.860 | 2.169 |
| O4 | 1.925 | -4.209 | 2.214 |
| C5 | 0.263 | -4.223 | 4.368 |
| C6 | 2.703 | -2.127 | -2.740 |
| O7 | 0.381 | -0.921 | -2.482 |
| C8 | 0.576 | 1.645 | -2.697 |
| C9 | -0.970 | 3.211 | -1.434 |
| P10 | -3.312 | 2.211 | 0.563 |
| C11 | -5.475 | 0.567 | -1.706 |
| C12 | -5.113 | 5.347 | 0.819 |
| H13 | 8.085 | -0.870 | 0.882 |
| H14 | 7.695 | -0.934 | -2.725 |
| H15 | 4.641 | -1.552 | 3.577 |
| H16 | 1.777 | -0.434 | 2.288 |
| H17 | -1.007 | -2.888 | 4.265 |
| H18 | 1.303 | -3.964 | 6.195 |
| H19 | -0.449 | -6.115 | 4.420 |
| H20 | 3.683 | -1.738 | -4.418 |
| H21 | 2.148 | -4.192 | -2.694 |
| H22 | 2.162 | 2.393 | -3.904 |
| H23 | -0.625 | 5.310 | -1.951 |
| H24 | -5.941 | 1.905 | -3.360 |
| H25 | -7.162 | -0.063 | -0.651 |
| H26 | -4.629 | -0.941 | -2.410 |
| H27 | -5.723 | 6.097 | -0.755 |
| H28 | -6.914 | 4.723 | 2.059 |
| H29 | -4.051 | 6.611 | 1.990 |

Relaxed:
| atom | x (bohr) | y (bohr) | z (bohr) |
| --- | --- | --- | --- |
| C1 | 6.813 | -1.090 | -0.741 |
| C2 | 4.385 | -1.695 | -0.458 |
| C3 | 3.138 | -1.860 | 2.076 |
| O4 | 1.925 | -4.229 | 2.273 |
| C5 | 0.265 | -4.288 | 4.362 |
| C6 | 2.702 | -2.214 | -2.679 |
| O7 | 0.397 | -0.820 | -2.512 |
| C8 | 0.686 | 1.725 | -2.741 |
| C9 | -0.928 | 3.308 | -1.619 |
| P10 | -3.375 | 2.225 | 0.520 |
| C11 | -5.492 | 0.570 | -1.681 |
| C12 | -5.123 | 5.207 | 0.860 |
| H13 | 8.028 | -0.796 | 0.876 |
| H14 | 7.646 | -0.890 | -2.596 |
| H15 | 4.536 | -1.622 | 3.585 |
| H16 | 1.731 | -0.347 | 2.248 |
| H17 | -1.192 | -2.834 | 4.179 |
| H18 | 1.288 | -3.996 | 6.135 |
| H19 | -0.612 | -6.144 | 4.390 |
| H20 | 3.673 | -1.765 | -4.448 |
| H21 | 2.124 | -4.185 | -2.697 |
| H22 | 2.243 | 2.342 | -3.926 |
| H23 | -0.677 | 5.310 | -1.953 |
| H24 | -5.999 | 1.755 | -3.289 |
| H25 | -7.201 | 0.008 | -0.679 |
| H26 | -4.541 | -1.123 | -2.360 |
| H27 | -5.633 | 6.016 | -0.966 |
| H28 | -6.841 | 4.862 | 1.941 |
| H29 | -3.979 | 6.562 | 1.903 |

# CP(C)/C=C\C=C\c1ccccc1

0.3991 hartree higher:
| atom | x (bohr) | y (bohr) | z (bohr) |
| --- | --- | --- | --- |
| C1 | -5.617 | -5.447 | -3.195 |
| P2 | -2.144 | -4.493 | -3.193 |
| C3 | -1.195 | -6.082 | -5.774 |
| C4 | -2.569 | -1.416 | -4.238 |
| C5 | -1.634 | 1.195 | -2.967 |
| C6 | -0.303 | 0.972 | -0.775 |
| C7 | 0.738 | 3.102 | 0.625 |
| C8 | 1.900 | 3.308 | 2.567 |
| C9 | 2.639 | 5.997 | 3.750 |
| C10 | 3.592 | 6.263 | 6.084 |
| C11 | 5.116 | 4.090 | 7.097 |
| C12 | 4.371 | 1.704 | 6.426 |
| C13 | 3.028 | 1.217 | 3.994 |
| H14 | -6.197 | -4.583 | -4.701 |
| H15 | -5.508 | -7.644 | -2.307 |
| H16 | -6.607 | -4.803 | -1.297 |
| H17 | -2.188 | -5.367 | -7.700 |
| H18 | 0.863 | -4.970 | -6.696 |
| H19 | -1.196 | -7.684 | -5.966 |
| H20 | -3.613 | -0.842 | -5.976 |
| H21 | -2.070 | 2.802 | -3.855 |
| H22 | 0.161 | -1.227 | -0.030 |
| H23 | -0.032 | 5.107 | -0.667 |
| H24 | 1.580 | 7.410 | 2.631 |
| H25 | 4.125 | 8.339 | 6.626 |
| H26 | 5.732 | 4.401 | 8.943 |
| H27 | 5.451 | 0.268 | 7.073 |
| H28 | 2.576 | -0.917 | 3.029 |

Relaxed:
| atom | x (bohr) | y (bohr) | z (bohr) |
| --- | --- | --- | --- |
| C1 | -5.466 | -5.457 | -3.043 |
| P2 | -2.154 | -4.398 | -2.992 |
| C3 | -1.103 | -5.858 | -5.966 |
| C4 | -2.627 | -1.197 | -4.136 |
| C5 | -1.755 | 0.900 | -2.987 |
| C6 | -0.294 | 0.957 | -0.672 |
| C7 | 0.494 | 3.134 | 0.380 |
| C8 | 1.971 | 3.391 | 2.701 |
| C9 | 2.399 | 5.808 | 3.680 |
| C10 | 3.779 | 6.153 | 5.891 |
| C11 | 4.766 | 4.076 | 7.158 |
| C12 | 4.365 | 1.658 | 6.197 |
| C13 | 2.988 | 1.318 | 3.993 |
| H14 | -6.381 | -5.019 | -4.839 |
| H15 | -5.531 | -7.491 | -2.735 |
| H16 | -6.501 | -4.540 | -1.521 |
| H17 | -2.347 | -5.377 | -7.537 |
| H18 | 0.806 | -5.227 | -6.403 |
| H19 | -1.068 | -7.905 | -5.741 |
| H20 | -3.703 | -0.969 | -5.873 |
| H21 | -2.160 | 2.726 | -3.834 |
| H22 | 0.136 | -0.842 | 0.197 |
| H23 | -0.013 | 4.895 | -0.545 |
| H24 | 1.629 | 7.430 | 2.700 |
| H25 | 4.080 | 8.037 | 6.616 |
| H26 | 5.840 | 4.334 | 8.875 |
| H27 | 5.134 | 0.033 | 7.166 |
| H28 | 2.710 | -0.571 | 3.269 |

# N[C@](O)(C=O)Cc1ccco1

Relaxed:
| atom | x (bohr) | y (bohr) | z (bohr) |
| --- | --- | --- | --- |
| N1 | -3.493 | 0.707 | 4.074 |
| C2 | -1.921 | 1.009 | 1.866 |
| O3 | -0.863 | 3.431 | 1.650 |
| C4 | -3.605 | 0.516 | -0.419 |
| O5 | -3.855 | 2.059 | -2.080 |
| C6 | 0.189 | -0.983 | 1.982 |
| C7 | 1.723 | -1.104 | -0.358 |
| C8 | 3.878 | 0.045 | -1.130 |
| C9 | 4.316 | -0.774 | -3.673 |
| C10 | 2.387 | -2.349 | -4.250 |
| O11 | 0.778 | -2.580 | -2.255 |
| H12 | -4.651 | 2.221 | 4.243 |
| H13 | -2.406 | 0.652 | 5.645 |
| H14 | -1.393 | 4.086 | 0.029 |
| H15 | -4.597 | -1.309 | -0.437 |
| H16 | -0.641 | -2.825 | 2.377 |
| H17 | 1.401 | -0.462 | 3.565 |
| H18 | 4.998 | 1.333 | -0.026 |
| H19 | 5.854 | -0.258 | -4.895 |
| H20 | 1.903 | -3.419 | -5.906 |

0.0176 hartree higher:
| atom | x (bohr) | y (bohr) | z (bohr) |
| --- | --- | --- | --- |
| N1 | -3.471 | 0.723 | 4.065 |
| C2 | -2.003 | 1.029 | 1.886 |
| O3 | -0.786 | 3.432 | 1.636 |
| C4 | -3.617 | 0.507 | -0.364 |
| O5 | -3.864 | 2.050 | -2.038 |
| C6 | 0.220 | -1.021 | 2.013 |
| C7 | 1.616 | -1.145 | -0.353 |
| C8 | 3.871 | 0.055 | -1.055 |
| C9 | 4.358 | -0.737 | -3.663 |
| C10 | 2.413 | -2.360 | -4.266 |
| O11 | 0.751 | -2.575 | -2.263 |
| H12 | -4.576 | 2.235 | 4.226 |
| H13 | -2.367 | 0.600 | 5.632 |
| H14 | -1.412 | 4.017 | 0.002 |
| H15 | -4.562 | -1.339 | -0.428 |
| H16 | -0.676 | -2.812 | 2.428 |
| H17 | 1.359 | -0.493 | 3.450 |
| H18 | 5.053 | 1.267 | -0.040 |
| H19 | 5.863 | -0.292 | -4.846 |
| H20 | 1.908 | -3.409 | -5.842 |